Tautomers (calculated, gas phase, 298.15 K, ±0.02 eV):

| tautomer A | tautomer B | ΔH (A to B) (eV) | ΔG (A to B) (eV) |
| --- | --- | --- | --- |
| CC(=O)C1CCC(=O)C(C(C)(C)C)C1 | C=C(O)C1CCC(=O)C(C(C)(C)C)C1 | 0.499 | 0.500 |
| CC(=O)C1CCC(=O)C(C(C)(C)C)C1 | C=C(O)C1CCC(O)=C(C(C)(C)C)C1 | 1.006 | 0.995 |
| CC(=O)C1CCC(=O)C(C(C)(C)C)C1 | CC(=O)C1CC=C(O)C(C(C)(C)C)C1 | 0.487 | 0.470 |
| CC(=O)C1CCC(=O)C(C(C)(C)C)C1 | CC(=O)C1CCC(O)=C(C(C)(C)C)C1 | 0.507 | 0.478 |
| CC(=O)OOCS | C=C(O)OOCS | 1.055 | 1.058 |
| NCc1cccc(C(=O)O)c1S | NCC1=CC=CC(C(=O)O)C1=S | 1.236 | 1.209 |
| NCc1cccc(C(=O)O)c1S | NCC1C=CC=C(C(=O)O)C1=S | 1.172 | 1.158 |
| CC(=O)OCC(O)OC(C)=O | C=C(O)OCC(O)OC(C)=O | 1.141 | 1.158 |
| CC(=O)OCC(O)OC(C)=O | C=C(O)OC(O)COC(C)=O | 1.129 | 1.176 |
| CC(=O)OCC(O)OC(C)=O | C=C(O)OCC(O)OC(=C)O | 2.327 | 2.366 |
| C#Cc1cccc(C(=O)NCC(=O)O)c1 | C#Cc1cccc(C(O)=NC=C(O)O)c1 | 1.343 | 1.359 |
| C#Cc1cccc(C(=O)NCC(=O)O)c1 | C#Cc1cccc(C(=O)NC=C(O)O)c1 | 0.859 | 0.904 |
| C#Cc1cccc(C(=O)NCC(=O)O)c1 | C#Cc1cccc(C(O)=NCC(=O)O)c1 | 0.564 | 0.608 |
| Nc1ccc(NC(=S)NCCl)cc1 | Nc1ccc(N=C(S)NCCl)cc1 | 0.368 | 0.353 |
| Nc1ccc(NC(=S)NCCl)cc1 | Nc1ccc(NC(S)=NCCl)cc1 | 0.498 | 0.509 |
| CC(=O)OC(C)CN(C)C | C=C(O)OC(C)CN(C)C | 1.011 | 1.062 |